# Reaction energies (computed, gas phase, 298.15 K, ±3 kJ/mol)

reaction: type | heat of reaction (kJ/mol) | Gibbs energy of reaction (kJ/mol)
COC(=O)c1cnc(OC(C)=O)nc1 + water, O ⇌ acetic acid, CC(=O)O + COC(=O)c1cnc(O)nc1: hydrolysis of the C(=O)-O bond | -36 | -40
Oc1ncc(C2CC2)cn1 + chlorine, ClCl ⇌ Oc1ncc(C2(Cl)CC2)cn1 + hydrogen chloride, Cl: chlorination of a saturated carbon | -118 | -115
NC(=O)CC(=O)NCC=O + water, O ⇌ NC(=O)CC(=O)O + NCC=O: hydrolysis of the C(=O)-N bond | 33 | 25